Enthalpies of homolysis of CC1CCC2CCC12 (calculated, isolated molecules, 298.15 K, ±0.5 kcal/mol):

bond,radicals formed,enthalpy of homolysis (kcal/mol)
C-C,methyl radical ([CH3]) + [CH]1CCC2CCC12,87.1
C-H,C[C]1CCC2CCC12 + hydrogen atom ([H]),95.1
C-H,CC1C[CH]C2CCC12 + hydrogen atom ([H]),97.2
C-H,CC1CCC2C[CH]C12 + hydrogen atom ([H]),98.4
C-H,CC1CCC2[CH]CC12 + hydrogen atom ([H]),98.9
C-H,CC1[CH]CC2CCC12 + hydrogen atom ([H]),99.1
C-H,[CH2]C1CCC2CCC12 + hydrogen atom ([H]),101.1
C-H,CC1CC[C]2CCC21 + hydrogen atom ([H]),101.9
C-H,CC1CCC2CC[C]12 + hydrogen atom ([H]),101.9